Geometry and vibrations of CP(C)CNC(=O)[C@@H](N)Cl, C5H12ClN2OP (calculated, isolated molecules, Å, at the energy minimum)

Frequencies (harmonic, cm-1): 35, 51, 56, 79, 156, 187, 196, 208, 230, 259, 279, 291, 329, 359, 424, 494, 520, 582, 678, 691, 722, 738, 767, 795, 804, 838, 898, 913, 968, 993, 1072, 1129, 1228, 1242, 1261, 1295, 1316, 1320, 1338, 1445, 1460, 1467, 1470, 1476, 1483, 1569, 1634, 1765, 3026, 3029, 3050, 3115, 3115, 3120, 3126, 3128, 3130, 3531, 3618, 3646
Zero-point energy: 467 kJ/mol
Entropy at 298.15 K (vibrations below 60 cm^-1 counted as 60): 474.6 J/(mol K)
Rotational constants (GHz): 1.854, 0.500, 0.451

22
C5H12ClN2OP
C -1.4043 2.7676 -1.5393
P -1.2567 0.9430 -1.3982
C -1.9523 0.6927 0.2791
C 0.5476 0.8778 -0.9711
N 0.9655 -0.4775 -0.6641
C 1.1507 -0.8865 0.6098
O 1.1658 -0.1525 1.5796
C 1.3454 -2.3900 0.7738
N 2.0957 -2.6431 1.9211
Cl -0.3910 -3.0756 0.8045
H -0.8832 3.1136 -2.4313
H -2.4554 3.0335 -1.6433
H -0.9970 3.2776 -0.6651
H -1.5098 1.3703 1.0097
H -3.0299 0.8507 0.2421
H -1.7752 -0.3344 0.5974
H 0.7661 1.4872 -0.0947
H 1.1261 1.2576 -1.8140
H 0.8096 -1.1867 -1.3611
H 1.7670 -2.8668 -0.1050
H 2.1095 -3.6142 2.1873
H 1.8059 -2.0442 2.6827